Reaction enthalpies from bond strengths (calculated, isolated molecules, 298.15 K, bond dissociation enthalpies in kJ/mol, ±1.8 kJ/mol):

C=CC(Br)CC + ammonia (N) → C=CC(Br)CN + methane (C); broken C-C in C=CC(Br)CC 367, N-H in ammonia (N) 449; formed C-N in C=CC(Br)CN 354, C-H in methane (C) 438; ΔH 816 - 792 = 24 kJ/mol